Computed geometry and vibrations (gas phase, Å, at the energy minimum):

CO[C@@H]1OCS[C@H]2SCS[C@@H]12, C6H10O2S3

21
C6H10O2S3
C 1.746 2.068 1.410
O 0.999 1.516 0.337
C -0.027 0.671 0.770
O 0.466 -0.463 1.438
C 1.331 -1.244 0.649
S 0.489 -2.061 -0.726
C -0.180 -0.558 -1.485
S -1.434 -1.024 -2.687
C -2.623 -1.488 -1.413
S -2.470 -0.343 -0.011
C -0.860 0.364 -0.477
H 2.261 1.292 1.976
H 2.471 2.745 0.970
H 1.091 2.624 2.085
H -0.643 1.174 1.521
H 2.149 -0.637 0.260
H 1.722 -2.030 1.288
H 0.604 -0.019 -2.017
H -2.440 -2.504 -1.074
H -3.619 -1.402 -1.840
H -1.034 1.319 -0.972

Harmonic vibrations (cm^-1): 77, 84, 108, 152, 162, 177, 246, 274, 300, 320, 338, 419, 466, 557, 613, 676, 709, 723, 745, 760, 811, 828, 877, 904, 974, 990, 1022, 1096, 1103, 1116, 1167, 1184, 1188, 1197, 1225, 1231, 1272, 1287, 1331, 1350, 1384, 1413, 1463, 1475, 1484, 1499, 1520, 3023, 3037, 3056, 3077, 3079, 3086, 3096, 3144, 3145, 3156
Zero-point energy: 4.414 eV
Entropy at 298.15 K (vibrations below 60 cm^-1 counted as 60): 437.3 J/(mol K)
Rotational constants (GHz): 1.244, 0.596, 0.521

CCOc1c(NB(O)O)cc(S)c(NO)c1Sc1cc(F)ncn1, C12H14BFN4O4S2

38
C12H14BFN4O4S2
C 3.252 -0.867 -1.209
C 2.468 0.219 -0.521
O 1.068 -0.121 -0.637
C 0.236 0.775 -0.016
C -0.167 1.943 -0.676
N 0.247 2.281 -1.967
B 0.383 1.499 -3.168
O 0.432 0.145 -3.236
O 0.468 2.243 -4.314
C -0.982 2.825 0.037
C -1.440 2.542 1.317
S -2.553 3.692 2.091
C -1.096 1.335 1.942
N -1.554 1.029 3.238
O -2.265 -0.215 3.243
C -0.214 0.476 1.275
S 0.483 -0.917 2.110
C -0.264 -2.278 1.293
C -1.274 -2.173 0.348
C -1.709 -3.383 -0.161
F -2.667 -3.376 -1.076
N -1.252 -4.562 0.187
C -0.291 -4.531 1.116
N 0.234 -3.457 1.690
H 2.985 -0.925 -2.262
H 4.317 -0.656 -1.132
H 3.054 -1.829 -0.740
H 2.629 1.195 -0.982
H 2.711 0.278 0.541
H 0.140 3.265 -2.156
H 0.539 -0.254 -2.362
H 0.589 1.683 -5.081
H -1.292 3.750 -0.431
H -1.691 4.173 2.997
H -2.253 1.712 3.508
H -1.673 -0.795 3.731
H -1.703 -1.236 0.033
H 0.103 -5.488 1.430

Harmonic vibrations (cm^-1): 18, 27, 32, 45, 53, 56, 80, 86, 112, 114, 127, 156, 174, 197, 202, 210, 227, 235, 245, 248, 253, 285, 294, 317, 337, 359, 400, 411, 432, 455, 457, 474, 481, 499, 520, 562, 563, 573, 606, 629, 651, 672, 705, 726, 756, 766, 773, 774, 814, 825, 858, 863, 873, 892, 909, 940, 947, 977, 992, 1000, 1035, 1052, 1058, 1107, 1116, 1125, 1145, 1185, 1226, 1228, 1248, 1251, 1282, 1307, 1328, 1337, 1346, 1377, 1383, 1400, 1420, 1441, 1460, 1478, 1484, 1496, 1510, 1513, 1524, 1547, 1594, 1615, 1624, 1632, 2678, 3039, 3050, 3088, 3135, 3138, 3183, 3202, 3235, 3498, 3596, 3700, 3798, 3890
Zero-point energy: 7.462 eV
Entropy at 298.15 K (vibrations below 60 cm^-1 counted as 60): 686.4 J/(mol K)
Rotational constants (GHz): 0.219, 0.183, 0.128

NS(=O)(=O)[C@@]1(Cl)Cc2c(nc(Br)c(Cl)c2F)N1, C7H5BrCl2FN3O2S

22
C7H5BrCl2FN3O2S
N 0.090 -1.109 3.504
S -0.603 -1.685 2.146
O -1.982 -1.974 2.351
O 0.299 -2.647 1.606
C -0.555 -0.237 1.058
Cl -1.378 1.125 1.932
C 0.866 0.184 0.634
C 0.627 0.593 -0.788
C -0.618 0.114 -1.199
N -1.161 0.256 -2.390
C -0.427 0.929 -3.275
Br -1.191 1.136 -4.978
C 0.829 1.470 -3.009
Cl 1.743 2.345 -4.159
C 1.351 1.280 -1.721
F 2.544 1.775 -1.420
N -1.219 -0.569 -0.152
H -0.573 -0.807 4.202
H 0.797 -1.742 3.849
H 1.257 0.967 1.275
H 1.523 -0.686 0.680
H -2.216 -0.718 -0.146

Harmonic vibrations (cm^-1): 35, 51, 62, 104, 118, 148, 152, 169, 197, 229, 252, 263, 275, 302, 323, 327, 352, 389, 404, 429, 458, 514, 543, 551, 575, 604, 622, 633, 670, 702, 718, 765, 816, 855, 916, 949, 989, 1052, 1087, 1107, 1181, 1201, 1209, 1225, 1279, 1309, 1328, 1399, 1423, 1465, 1472, 1482, 1586, 1620, 1683, 3067, 3157, 3544, 3613, 3663
Zero-point energy: 3.571 eV
Entropy at 298.15 K (vibrations below 60 cm^-1 counted as 60): 541.9 J/(mol K)
Rotational constants (GHz): 0.589, 0.136, 0.123

NCc1ccc(NC(=O)Oc2csnc2OCn2cccc2)cn1, C15H15N5O3S

39
C15H15N5O3S
N -0.201 -4.078 -6.418
C 0.994 -4.141 -5.584
C 0.912 -3.344 -4.306
C 1.118 -3.913 -3.055
C 1.024 -3.139 -1.905
C 0.715 -1.792 -2.057
N 0.593 -0.877 -1.002
C 0.616 -1.157 0.326
O 0.767 -2.232 0.843
O 0.434 0.019 0.993
C 0.433 0.032 2.363
C 0.330 -0.972 3.278
S 0.349 -0.277 4.835
N 0.491 1.286 4.318
C 0.525 1.300 3.013
O 0.662 2.415 2.276
C 0.584 3.654 2.987
N -0.759 4.078 3.195
C -1.518 3.848 4.320
C -2.774 4.346 4.094
C -2.786 4.891 2.777
C -1.536 4.707 2.250
C 0.522 -1.302 -3.352
N 0.616 -2.044 -4.445
H -0.421 -3.105 -6.590
H -0.990 -4.459 -5.911
H 1.206 -5.184 -5.352
H 1.831 -3.765 -6.173
H 1.355 -4.965 -2.976
H 1.178 -3.560 -0.926
H 0.434 0.087 -1.241
H 0.251 -2.029 3.106
H 1.091 4.363 2.342
H 1.090 3.562 3.943
H -1.090 3.341 5.166
H -3.591 4.327 4.793
H -3.613 5.369 2.282
H -1.124 4.968 1.291
H 0.280 -0.254 -3.498

Harmonic vibrations (cm^-1): 7, 15, 25, 32, 41, 47, 53, 65, 77, 124, 126, 131, 181, 209, 239, 247, 269, 282, 327, 342, 379, 389, 412, 428, 430, 496, 508, 536, 564, 575, 592, 622, 630, 646, 652, 703, 724, 739, 750, 752, 762, 778, 797, 815, 825, 851, 855, 867, 885, 889, 901, 903, 909, 924, 937, 982, 992, 1007, 1030, 1048, 1061, 1078, 1106, 1108, 1115, 1147, 1159, 1165, 1220, 1234, 1244, 1274, 1284, 1319, 1320, 1331, 1338, 1379, 1397, 1410, 1421, 1437, 1445, 1452, 1490, 1495, 1520, 1522, 1542, 1570, 1570, 1606, 1629, 1651, 1670, 1812, 3052, 3101, 3103, 3137, 3170, 3192, 3247, 3248, 3257, 3269, 3281, 3291, 3493, 3576, 3632
Zero-point energy: 8.115 eV
Entropy at 298.15 K (vibrations below 60 cm^-1 counted as 60): 654.3 J/(mol K)
Rotational constants (GHz): 0.451, 0.078, 0.070

CS(=O)(=O)COC(=O)/C=C\S, C5H8O4S2

19
C5H8O4S2
C 2.296 0.038 0.386
S 1.750 -1.573 0.849
O 1.447 -1.560 2.247
O 2.654 -2.541 0.303
C 0.221 -1.816 -0.059
O -0.809 -0.959 0.385
C -1.019 0.164 -0.350
O -0.357 0.434 -1.330
C -2.108 0.942 0.223
C -2.566 2.104 -0.281
S -2.070 2.996 -1.673
H 2.415 0.083 -0.692
H 1.583 0.778 0.738
H 3.252 0.166 0.889
H -0.068 -2.838 0.177
H 0.427 -1.695 -1.119
H -2.563 0.542 1.117
H -3.380 2.593 0.240
H -1.106 2.143 -2.051

Harmonic vibrations (cm^-1): 30, 40, 64, 96, 161, 207, 214, 251, 259, 322, 340, 357, 429, 457, 470, 512, 571, 692, 704, 717, 753, 801, 818, 889, 955, 970, 982, 1005, 1028, 1081, 1174, 1208, 1245, 1284, 1345, 1362, 1391, 1421, 1446, 1454, 1462, 1620, 1740, 2667, 3065, 3094, 3169, 3171, 3181, 3186, 3220
Zero-point energy: 3.663 eV
Entropy at 298.15 K (vibrations below 60 cm^-1 counted as 60): 458.6 J/(mol K)
Rotational constants (GHz): 2.243, 0.364, 0.348

CC(=O)OCC(=O)/C=C/CCl, C7H9ClO3

20
C7H9ClO3
C 2.389 -0.427 -3.219
C 1.557 -0.838 -2.047
O 1.943 -1.429 -1.074
O 0.267 -0.459 -2.216
C -0.551 -0.674 -1.086
C -0.271 0.335 0.011
O 0.550 1.213 -0.125
C -1.089 0.159 1.237
C -0.918 0.971 2.279
C -1.649 0.929 3.574
Cl -2.890 -0.340 3.671
H 2.432 0.660 -3.252
H 3.387 -0.835 -3.114
H 1.930 -0.772 -4.142
H -0.416 -1.679 -0.685
H -1.581 -0.560 -1.422
H -1.817 -0.641 1.264
H -0.168 1.752 2.198
H -0.955 0.756 4.394
H -2.151 1.878 3.753

Harmonic vibrations (cm^-1): 29, 41, 55, 80, 99, 109, 138, 211, 216, 299, 318, 335, 467, 520, 525, 599, 654, 727, 762, 778, 861, 934, 951, 998, 1003, 1018, 1041, 1072, 1098, 1152, 1207, 1268, 1293, 1306, 1321, 1340, 1404, 1414, 1461, 1472, 1481, 1488, 1702, 1776, 1814, 3061, 3069, 3076, 3119, 3125, 3145, 3154, 3184, 3189
Zero-point energy: 4.151 eV
Entropy at 298.15 K (vibrations below 60 cm^-1 counted as 60): 470.1 J/(mol K)
Rotational constants (GHz): 2.949, 0.323, 0.313